Conformers, calculated (gas phase, atoms numbered as in the SMILES, hydrogens last, ±0.004 eV):

**C[C@H](CN(C)C)n1nc2ccc(N(N)C#N)cc2n1**

conformer: shape | energy above the lowest (eV)
1: C1-C2-C3-N4 -175°; C2-C3-N4-C5 -69°; C1-C2-N7-N8 -124°; C11-C12-N13-N14 180°; C12-N13-N14-H34 123° | 0.000
2: C1-C2-C3-N4 -174°; C2-C3-N4-C5 169°; C1-C2-N7-N8 -124°; C11-C12-N13-N14 -179°; C12-N13-N14-H34 -61° | 0.019
3: C1-C2-C3-N4 63°; C2-C3-N4-C5 74°; C1-C2-N7-N8 62°; C11-C12-N13-N14 -20°; C12-N13-N14-H34 -47° | 0.110
4: C1-C2-C3-N4 65°; C2-C3-N4-C5 54°; C1-C2-N7-N8 48°; C11-C12-N13-N14 177°; C12-N13-N14-H34 127° | 0.160

**C[C@H](CN(C)c1cccc2c1CSCC2)c1cccnn1**

1: C1-C2-C3-N4 176°; C2-C3-N4-C5 163°; C3-N4-C6-C7 -28°; C1-C2-C16-C17 -136° | 0.000
2: C1-C2-C3-N4 160°; C2-C3-N4-C5 -82°; C3-N4-C6-C7 -115°; C1-C2-C16-C17 -115° | 0.001
3: C1-C2-C3-N4 -54°; C2-C3-N4-C5 161°; C3-N4-C6-C7 -42°; C1-C2-C16-C17 19° | 0.043
4: C1-C2-C3-N4 -177°; C2-C3-N4-C5 167°; C3-N4-C6-C7 -30°; C1-C2-C16-C17 -128° | 0.053
5: C1-C2-C3-N4 173°; C2-C3-N4-C5 86°; C3-N4-C6-C7 114°; C1-C2-C16-C17 -115° | 0.104

**C[C@H](CN(C)c1cnc2c(Br)cc(Cl)cc2n1)C1CCCCC1**

1: C1-C2-C3-N4 175°; C2-C3-N4-C5 -61°; C3-N4-C6-C7 30°; C1-C2-C18-C19 52°; C2 on C18 equatorial | 0.000
2: C1-C2-C3-N4 65°; C2-C3-N4-C5 -98°; C3-N4-C6-C7 7°; C1-C2-C18-C19 -164°; C2 on C18 equatorial | 0.042
3: C1-C2-C3-N4 59°; C2-C3-N4-C5 -98°; C3-N4-C6-C7 9°; C1-C2-C18-C19 52°; C2 on C18 equatorial | 0.045
4: C1-C2-C3-N4 61°; C2-C3-N4-C5 -101°; C3-N4-C6-C7 1°; C1-C2-C18-C19 -43°; C2 on C18 equatorial | 0.053
5: C1-C2-C3-N4 171°; C2-C3-N4-C5 -59°; C3-N4-C6-C7 22°; C1-C2-C18-C19 -158°; C2 on C18 equatorial | 0.071

**C[C@](CN)(CCS(C)(=O)=O)[C@]12CSCC[C@H]1C[C@H]2S(C)(=O)=O**

1: C1-C2-C3-N4 65°; C2-C3-N4-H28 -159°; C1-C2-C5-C6 54°; C2-C5-C6-S7 -173°; C5-C6-S7-C8 -62°; hydrogen bond N4-H···O21 2.15 Å | 0.000
2: C1-C2-C3-N4 46°; C2-C3-N4-H28 83°; C1-C2-C5-C6 -58°; C2-C5-C6-S7 168°; C5-C6-S7-C8 65°; hydrogen bond N4-H···O21 2.08 Å | 0.144
3: C1-C2-C3-N4 -165°; C2-C3-N4-H28 -146°; C1-C2-C5-C6 36°; C2-C5-C6-S7 69°; C5-C6-S7-C8 157°; hydrogen bond N4-H···O9 2.17 Å | 0.166
4: C1-C2-C3-N4 46°; C2-C3-N4-H28 -90°; C1-C2-C5-C6 -64°; C2-C5-C6-S7 175°; C5-C6-S7-C8 -68° | 0.203
5: C1-C2-C3-N4 45°; C2-C3-N4-H28 -71°; C1-C2-C5-C6 -56°; C2-C5-C6-S7 160°; C5-C6-S7-C8 -74° | 0.228

**C[C@](CN)(CCS(C)(=O)=O)[C@]12CSCC[C@@H]1C[C@@H]2S(C)(=O)=O**

1: C1-C2-C3-N4 57°; C2-C3-N4-H28 168°; C1-C2-C5-C6 89°; C2-C5-C6-S7 -177°; C5-C6-S7-C8 -169°; C2 on C11 axial; C18 on C11 equatorial; C17 on C16 equatorial | 0.000
2: C1-C2-C3-N4 40°; C2-C3-N4-H28 -45°; C1-C2-C5-C6 54°; C2-C5-C6-S7 -172°; C5-C6-S7-C8 77°; C2 on C11 axial; C18 on C11 equatorial; C17 on C16 equatorial | 0.022
3: C1-C2-C3-N4 -56°; C2-C3-N4-H28 86°; C1-C2-C5-C6 57°; C2-C5-C6-S7 -171°; C5-C6-S7-C8 77°; C2 on C11 axial; C18 on C11 equatorial; C17 on C16 equatorial | 0.052
4: C1-C2-C3-N4 -63°; C2-C3-N4-H28 78°; C1-C2-C5-C6 166°; C2-C5-C6-S7 -175°; C5-C6-S7-C8 66° | 0.067
5: C1-C2-C3-N4 52°; C2-C3-N4-H28 -62°; C1-C2-C5-C6 -71°; C2-C5-C6-S7 169°; C5-C6-S7-C8 66° | 0.091

**C[C@](CN)(Nc1cnnc(F)n1)c1cccc(F)c1**

1: C1-C2-C3-N4 -66°; C2-C3-N4-H25 78°; C1-C2-N5-C6 -64°; C2-N5-C6-C7 172°; C1-C2-C13-C14 -19°; hydrogen bond N5-H···N4 2.20 Å | 0.000
2: C1-C2-C3-N4 -65°; C2-C3-N4-H25 82°; C1-C2-N5-C6 -63°; C2-N5-C6-C7 -16°; C1-C2-C13-C14 163° | 0.023
3: C1-C2-C3-N4 -169°; C2-C3-N4-H25 -74°; C1-C2-N5-C6 -69°; C2-N5-C6-C7 7°; C1-C2-C13-C14 -31° | 0.041
4: C1-C2-C3-N4 -66°; C2-C3-N4-H25 159°; C1-C2-N5-C6 -179°; C2-N5-C6-C7 -177°; C1-C2-C13-C14 -101° | 0.113
5: C1-C2-C3-N4 -180°; C2-C3-N4-H25 -79°; C1-C2-N5-C6 63°; C2-N5-C6-C7 164°; C1-C2-C13-C14 85° | 0.124